Reaction enthalpies from bond strengths, calculated (isolated molecules, 298.15 K, bond dissociation enthalpies in kJ/mol, machine-learned potential, ±1.9 kJ/mol)

O=C(O)CCO[SiH3] + methane, C -> CCO[SiH3] + acetic acid, CC(=O)O; broken C-C in O=C(O)CCO[SiH3] 351.4, C-H in methane, C 438.0; formed C-C in CCO[SiH3] 368.7, C-H in acetic acid, CC(=O)O 412.6; ΔH 789.4 - 781.3 = 8.1 kJ/mol